Enthalpies of isomers, computed (isolated molecules, 298.15 K)

C15H18O3 (±0.8 kcal/mol)

isomer	relative enthalpy (kcal/mol)
COC(=O)c1ccc2c(c1)C[C@@H]2OC1CCCC1	31.6
O=C(Oc1ccccc1)[C@@]12CCCC[C@@H]1COC2	5.5
O=C(O[C@@]12CCC[C@@H]1COCC2)c1ccccc1	0.0

C8H10O2 (±0.2 kcal/mol)

isomer	relative enthalpy (kcal/mol)
C#C[C@@H]1CC[C@@H]1OC(C)=O	0.5
C#C[C@@H]1CC[C@H]1OC(C)=O	0.0